## Reaction thermochemistry (calculated, isolated molecules, 298.15 K, ±0.02 eV)

{"reaction": "C=C(C)C(=C)C=CC + hydrogen chloride (Cl) -> C=C(C=CC)C(C)CCl", "type": "addition of hydrogen chloride to the C=C bond", "reaction_enthalpy_ev": -0.540}
{"reaction": "CS(=O)(=O)CCCC#N + methane (C) -> CCCC#N + dimethyl sulfone (CS(C)(=O)=O)", "type": "exchange of groups with methane", "reaction_enthalpy_ev": 0.122}
{"reaction": "[C-]#[N+]CO + chlorine (ClCl) -> [C-]#[N+]C(O)Cl + hydrogen chloride (Cl)", "type": "chlorination of a saturated carbon", "reaction_enthalpy_ev": -1.218}
{"reaction": "CSC=CCCl + methane (C) -> CC=CSC + chloromethane (CCl)", "type": "exchange of groups with methane", "reaction_enthalpy_ev": 0.150}
{"reaction": "CC1CSC(B(O)O)S1 + chlorine (ClCl) -> CC1(Cl)CSC(B(O)O)S1 + hydrogen chloride (Cl)", "type": "chlorination of a saturated carbon", "reaction_enthalpy_ev": -1.278}
{"reaction": "C#Cn1nncc1Cl + hydrogen ([H][H]) -> C=Cn1nncc1Cl", "type": "hydrogenation of the C#C bond to C=C", "reaction_enthalpy_ev": -2.314}